Distorted molecules, calculated positions (Å) and forces (eV/Å, ±0.009). Atoms in the order of the SMILES, hydrogens last

C=CC[C@@H](c1ccccc1)[Si](C)(C)C:

Energy above the relaxed shape: 0.617 eV

34
positions, forces
C 1.862 3.162 1.687 0.463 1.749 1.738
C 1.777 2.127 0.905 0.425 -0.224 -2.719
C 1.162 0.875 1.266 -1.677 -2.782 0.817
C -0.118 0.464 0.401 0.019 2.185 0.191
C 0.182 0.329 -1.081 0.638 -0.462 2.260
C 1.253 -0.450 -1.450 0.658 -0.488 -2.606
C 1.509 -0.631 -2.849 0.394 0.053 1.116
C 0.709 -0.023 -3.801 -1.182 0.589 1.057
C -0.403 0.761 -3.375 1.930 -1.195 0.515
C -0.612 0.924 -2.016 -1.592 1.084 -0.786
Si -1.063 -1.013 1.039 0.526 -0.400 1.684
C -1.669 -0.659 2.813 0.075 0.422 -0.676
C 0.063 -2.525 1.137 1.188 1.237 -1.046
C -2.509 -1.348 -0.019 1.160 -0.201 -3.005
H 2.370 4.060 1.355 -0.198 0.033 0.060
H 1.526 3.142 2.735 0.102 -0.037 -0.590
H 2.131 2.225 -0.153 -0.217 -0.147 0.985
H 0.832 0.884 2.332 0.247 0.153 -0.630
H 1.859 0.014 1.206 -0.065 0.525 -0.055
H -0.835 1.347 0.522 0.691 -0.982 -0.181
H 1.930 -0.926 -0.761 -0.114 0.023 0.261
H 2.385 -1.215 -3.145 -0.373 0.154 0.026
H 0.884 -0.129 -4.842 0.250 -0.172 -0.665
H -1.007 1.214 -4.102 -0.809 0.605 -0.717
H -1.441 1.551 -1.647 0.417 -0.357 -0.353
H -2.287 0.247 2.831 0.017 -0.132 -0.019
H -2.276 -1.480 3.177 -0.096 -0.184 0.079
H -0.855 -0.493 3.513 0.157 -0.080 0.066
H 0.988 -2.318 1.709 -0.549 -0.039 0.040
H -0.439 -3.355 1.558 -0.441 -0.914 0.399
H 0.442 -2.777 0.126 -0.409 -0.092 0.390
H -3.083 -2.190 0.262 -0.599 -0.901 0.506
H -2.122 -1.584 -1.097 -0.579 0.352 1.752
H -3.160 -0.511 -0.157 -0.457 0.628 0.103

F[C@@H]1CC=CCC1:

Energy above the relaxed shape: 0.597 eV

16
positions, forces
F 1.313 -2.025 -0.937 0.248 -0.021 -0.154
C 0.531 -0.886 -0.752 -0.989 -1.015 0.087
C 1.427 0.260 -0.335 -0.320 -0.096 0.320
C 0.610 1.425 0.150 0.026 0.038 0.018
C -0.682 1.330 0.472 0.293 -0.365 -0.068
C -1.455 0.045 0.406 -0.344 -1.173 -0.244
C -0.594 -1.269 0.256 5.258 8.025 2.728
H 0.063 -0.670 -1.716 0.085 0.051 -0.071
H 2.061 0.561 -1.170 -0.050 -0.066 -0.027
H 2.094 -0.094 0.455 0.008 0.008 0.010
H 1.111 2.381 0.233 0.001 0.005 -0.007
H -1.210 2.218 0.797 -0.050 -0.057 0.010
H -2.139 0.077 -0.447 -0.112 0.149 0.030
H -2.083 -0.055 1.292 -0.042 0.070 -0.008
H -1.082 -2.059 0.020 -3.173 -5.055 -1.586
H -0.031 -1.346 1.244 -0.840 -0.499 -1.035